## Heart of single atoms of Si, Si20, computed

Start (Å):
Si -0.11 2.18 0.10
Si 0.87 4.12 0.02
Si 2.67 5.03 -0.03
Si 4.85 5.01 0.07
Si 6.37 3.65 -0.01
Si 7.02 1.64 -0.02
Si 6.25 -0.42 -0.05
Si 4.91 -2.12 -0.01
Si 3.40 -3.47 -0.09
Si 1.91 -4.93 -0.02
Si 0.52 -6.48 0.02
Si -1.85 -4.85 0.05
Si -3.48 -3.44 -0.07
Si -4.99 -1.99 0.10
Si -6.31 -0.39 -0.04
Si -7.03 1.63 0.00
Si -6.49 3.83 -0.16
Si -4.75 5.02 -0.05
Si -2.79 5.17 -0.01
Si -1.02 4.11 -0.06

Relaxed: Si20
Energy released: 576 kcal/mol, ±2%

* * *

## Wheel of single atoms of Al and O, Al16O11

Start (Å):
O (5.62, 0.08, -0.01); Al (5.03, 1.78, -0.08); O (4.06, 3.45, 0.02); O (2.75, 4.72, 0.05); Al (1.07, 5.24, -0.00); O (-0.94, 5.25, -0.10); O (-2.70, 4.70, -0.09); Al (-4.08, 3.50, 0.01); Al (-5.12, 1.86, 0.06); Al (-5.53, 0.07, 0.02); O (-4.94, -1.75, -0.02); Al (-4.09, -3.40, 0.04); Al (-2.80, -4.78, 0.04); Al (-0.85, -5.36, 0.00); O (1.00, -5.12, -0.07); Al (2.69, -4.79, 0.01); Al (4.10, -3.43, -0.04); O (4.96, -1.85, 0.04); O (-3.55, 0.04, 0.01); Al (-1.87, 0.00, -0.14); O (0.01, 0.03, -0.03); Al (1.81, 0.00, -0.01); Al (3.67, 0.04, 0.02); O (-0.00, -3.66, -0.07); Al (-0.03, -1.79, 0.02); Al (-0.04, 1.85, -0.13); Al (-0.01, 3.61, -0.05)

Relaxed: Al8O4, Al5O4 and Al3O3
Energy released: 1259 kcal/mol, ±2%

Heated to 2200 K, 1.5 ps at each temperature: Al9O7, Al3O2 and 2 Al2O